Conformers of CC(=O)NCC#Cc1ccc(F)cc1, computed (gas phase, atoms numbered as in the SMILES, hydrogens last, from a machine-learned potential, ±0.4 kJ/mol):

conformer,shape,relative energy (kJ/mol)
1,C1-C2-N4-C5 -179°; C2-N4-C5-C6 -171°,0.00
2,C1-C2-N4-C5 -177°; C2-N4-C5-C6 167°,0.31
3,C1-C2-N4-C5 -179°; C2-N4-C5-C6 -170°,0.42
4,C1-C2-N4-C5 173°; C2-N4-C5-C6 -116°,0.74
5,C1-C2-N4-C5 172°; C2-N4-C5-C6 -104°,0.83